# Conformers of C=C/C=C(\C(N)=O)S(C)(=O)=O, computed (isolated molecules, atoms numbered as in the SMILES, hydrogens last, ±0.1 kcal/mol)

conformer: shape | relative energy (kcal/mol)
1: C1-C2-C3-C4 178°; C3-C4-C5-N6 -153°; C4-C5-N6-H16 11°; C3-C4-S8-C9 -117°; hydrogen bond N6-H···O10 2.00 Å | 0.00
2: C1-C2-C3-C4 -179°; C3-C4-C5-N6 64°; C4-C5-N6-H16 18°; C3-C4-S8-C9 112° | 2.69
3: C1-C2-C3-C4 37°; C3-C4-C5-N6 124°; C4-C5-N6-H16 175°; C3-C4-S8-C9 121°; hydrogen bond N6-H···O10 2.08 Å | 5.14